Conformers, computed (isolated molecules, atoms numbered as in the SMILES, hydrogens last, from a machine-learned potential, ±0.1 kcal/mol):

C=C[C@H]1CC[C@@H]([C@@H]2CO2)C1

conformer	shape	relative energy (kcal/mol)
1	C1-C2-C3-C4 123°; C5-C6-C7-C8 140°	0.00
2	C1-C2-C3-C4 122°; C5-C6-C7-C8 -97°	0.11
3	C1-C2-C3-C4 122°; C5-C6-C7-C8 26°	0.26
4	C1-C2-C3-C4 118°; C5-C6-C7-C8 157°	0.43
5	C1-C2-C3-C4 -123°; C5-C6-C7-C8 -98°	0.78

COC(=O)[C@H]1CCO[C@H]2CCN[C@@H]21

conformer	shape	relative energy (kcal/mol)
1	C1-O2-C3-O4 0°; O2-C3-C5-C6 62°; C3 on C5 equatorial; C10 on C9 equatorial; N12 on C13 equatorial	0.00
2	C1-O2-C3-O4 0°; O2-C3-C5-C6 -119°; C3 on C5 equatorial; C10 on C9 equatorial; N12 on C13 equatorial	1.15
3	C1-O2-C3-O4 -3°; O2-C3-C5-C6 143°; C3 on C5 equatorial; C10 on C9 equatorial; N12 on C13 equatorial	1.71
4	C1-O2-C3-O4 2°; O2-C3-C5-C6 -64°; C3 on C5 equatorial; C10 on C9 equatorial; N12 on C13 equatorial	2.14